## Isomers (calculated, gas phase, 298.15 K)

### C9H12O3 (±0.2 kcal/mol)

isomer,ΔH relative to the lowest isomer listed (kcal/mol)
COC/C=C/[C@@H](O)c1ccco1,0.0
COC/C=C\[C@@H](O)c1ccco1,0.1

### C11H11N3 (±0.6 kcal/mol)

isomer,ΔH relative to the lowest isomer listed (kcal/mol)
CN(C)c1ccc2c(C#N)c[nH]c2c1,0.0
CN(C)c1c[nH]c2cc(C#N)ccc12,2.2
C=Cc1cc(-c2ccc(N)cc2)n[nH]1,5.9